Calculated electron affinities of radicals (isolated molecules, 298.15 K, ±2 kJ/mol):

radical: anion, electron affinity (kJ/mol)
CC(C)(C)c1cc(Br)cc([S])n1: CC(C)(C)c1cc(Br)cc([S-])n1, 281